# Acidities (computed, isolated molecules, 298.15 K, ±0.5 kcal/mol)

## COc1nc(F)sc1O

ion formed: atom; deprotonation enthalpy (kcal/mol)
COc1nc(F)sc1[O-]: O; 330.5

## C=Cc1c[nH]c2ccccc12

C=Cc1c[n-]c2ccccc12: N; 343.4

## CSc1ncc(C(N)=O)cn1

CSc1ncc(C([NH-])=O)cn1: N; 344.3